Conformers (computed, gas phase, atoms numbered as in the SMILES, hydrogens last, ±0.4 kJ/mol):

**C[S@](=O)[C@H](C=O)/C=C/C(F)(F)F**

| conformer | shape | relative energy (kJ/mol) |
| --- | --- | --- |
| 1 | C1-S2-C4-C5 66°; S2-C4-C5-O6 -101°; S2-C4-C7-C8 -78°; C7-C8-C9-F10 1° | 0.00 |
| 2 | C1-S2-C4-C5 180°; S2-C4-C5-O6 90°; S2-C4-C7-C8 63°; C7-C8-C9-F10 -4° | 6.22 |
| 3 | C1-S2-C4-C5 -75°; S2-C4-C5-O6 87°; S2-C4-C7-C8 -83°; C7-C8-C9-F10 0° | 6.51 |
| 4 | C1-S2-C4-C5 -176°; S2-C4-C5-O6 108°; S2-C4-C7-C8 -127°; C7-C8-C9-F10 0° | 6.56 |

**C[S@](=O)[C@H](C=O)/C=C\C(F)(F)F**

| conformer | shape | relative energy (kJ/mol) |
| --- | --- | --- |
| 1 | C1-S2-C4-C5 63°; S2-C4-C5-O6 -106°; S2-C4-C7-C8 -76°; C7-C8-C9-F10 -5° | 0.00 |
| 2 | C1-S2-C4-C5 63°; S2-C4-C5-O6 -105°; S2-C4-C7-C8 -74°; C7-C8-C9-F10 -12° | 0.05 |
| 3 | C1-S2-C4-C5 -176°; S2-C4-C5-O6 100°; S2-C4-C7-C8 -125°; C7-C8-C9-F10 -177° | 4.00 |
| 4 | C1-S2-C4-C5 -176°; S2-C4-C5-O6 -126°; S2-C4-C7-C8 -113°; C7-C8-C9-F10 138° | 4.37 |

**C[S@](=O)[C@@H](C=O)/C=C/C(F)(F)F**

| conformer | shape | relative energy (kJ/mol) |
| --- | --- | --- |
| 1 | C1-S2-C4-C5 -76°; S2-C4-C5-O6 99°; S2-C4-C7-C8 75°; C7-C8-C9-F10 -119° | 0.00 |
| 2 | C1-S2-C4-C5 64°; S2-C4-C5-O6 -97°; S2-C4-C7-C8 -59°; C7-C8-C9-F10 -120° | 3.95 |
| 3 | C1-S2-C4-C5 60°; S2-C4-C5-O6 -100°; S2-C4-C7-C8 120°; C7-C8-C9-F10 -119° | 4.98 |
| 4 | C1-S2-C4-C5 166°; S2-C4-C5-O6 117°; S2-C4-C7-C8 108°; C7-C8-C9-F10 1° | 5.63 |
| 5 | C1-S2-C4-C5 -76°; S2-C4-C5-O6 92°; S2-C4-C7-C8 -123°; C7-C8-C9-F10 -122° | 6.97 |

**C[S@](=O)[C@@H](C=O)/C=C\C(F)(F)F**

| conformer | shape | relative energy (kJ/mol) |
| --- | --- | --- |
| 1 | C1-S2-C4-C5 65°; S2-C4-C5-O6 -98°; S2-C4-C7-C8 108°; C7-C8-C9-F10 -176° | 0.00 |
| 2 | C1-S2-C4-C5 163°; S2-C4-C5-O6 115°; S2-C4-C7-C8 104°; C7-C8-C9-F10 -111° | 0.22 |
| 3 | C1-S2-C4-C5 165°; S2-C4-C5-O6 116°; S2-C4-C7-C8 115°; C7-C8-C9-F10 -83° | 1.15 |

**C[S@](=O)[C@H](C=O)/C=C/C1CC1**

| conformer | shape | relative energy (kJ/mol) |
| --- | --- | --- |
| 1 | C1-S2-C4-C5 64°; S2-C4-C5-O6 -105°; S2-C4-C7-C8 -81°; C7-C8-C9-C10 -145° | 0.00 |
| 2 | C1-S2-C4-C5 65°; S2-C4-C5-O6 -102°; S2-C4-C7-C8 -83°; C7-C8-C9-C10 -88° | 5.13 |
| 3 | C1-S2-C4-C5 65°; S2-C4-C5-O6 -105°; S2-C4-C7-C8 -83°; C7-C8-C9-C10 45° | 6.92 |
| 4 | C1-S2-C4-C5 -174°; S2-C4-C5-O6 110°; S2-C4-C7-C8 -123°; C7-C8-C9-C10 -33° | 11.43 |

**C[S@](=O)[C@H](C=O)/C=C\C1CC1**

| conformer | shape | relative energy (kJ/mol) |
| --- | --- | --- |
| 1 | C1-S2-C4-C5 62°; S2-C4-C5-O6 -106°; S2-C4-C7-C8 -75°; C7-C8-C9-C10 -145° | 0.00 |
| 2 | C1-S2-C4-C5 62°; S2-C4-C5-O6 -108°; S2-C4-C7-C8 -79°; C7-C8-C9-C10 -67° | 8.12 |
| 3 | C1-S2-C4-C5 65°; S2-C4-C5-O6 -102°; S2-C4-C7-C8 -98°; C7-C8-C9-C10 120° | 10.10 |